Bond dissociation enthalpy by substituent (computed, isolated molecules, 298.15 K, ±2 kJ/mol)

| substituent | molecule | product | bond dissociation enthalpy (kJ/mol) |
| --- | --- | --- | --- |
| tert-butyl | CC(C)(C)c1ccc(Cc2ccccc2)nn1 | CC(C)(C)c1c[c]c(Cc2ccccc2)nn1 + [H] | 463 |
| aminomethyl | NCc1ccc(Cc2ccccc2)nn1 | NCc1c[c]c(Cc2ccccc2)nn1 + [H] | 464 |
| ethynyl | C#Cc1ccc(Cc2ccccc2)nn1 | C#Cc1c[c]c(Cc2ccccc2)nn1 + [H] | 466 |
| acetyl | CC(=O)c1ccc(Cc2ccccc2)nn1 | CC(=O)c1c[c]c(Cc2ccccc2)nn1 + [H] | 467 |
| mercapto | Sc1ccc(Cc2ccccc2)nn1 | Sc1c[c]c(Cc2ccccc2)nn1 + [H] | 467 |
| methoxycarbonyl | COC(=O)c1ccc(Cc2ccccc2)nn1 | COC(=O)c1c[c]c(Cc2ccccc2)nn1 + [H] | 467 |
| methoxy | COc1ccc(Cc2ccccc2)nn1 | COc1c[c]c(Cc2ccccc2)nn1 + [H] | 467 |
| chloro | Clc1ccc(Cc2ccccc2)nn1 | Clc1c[c]c(Cc2ccccc2)nn1 + [H] | 467 |
| carbamoyl | NC(=O)c1ccc(Cc2ccccc2)nn1 | NC(=O)c1c[c]c(Cc2ccccc2)nn1 + [H] | 468 |
| hydroxymethyl | OCc1ccc(Cc2ccccc2)nn1 | OCc1c[c]c(Cc2ccccc2)nn1 + [H] | 468 |
| fluoro | Fc1ccc(Cc2ccccc2)nn1 | Fc1c[c]c(Cc2ccccc2)nn1 + [H] | 469 |
| carboxy | O=C(O)c1ccc(Cc2ccccc2)nn1 | O=C(O)c1c[c]c(Cc2ccccc2)nn1 + [H] | 471 |

| substituent | molecule | product | bond dissociation enthalpy (kJ/mol) |
| --- | --- | --- | --- |
| H | NC(=O)CNC(=O)c1ccccc1 | [NH]CC(N)=O + O=[C]c1ccccc1 | 401 |
| isopropyl | CC(C)c1cccc(C(=O)NCC(N)=O)c1 | CC(C)c1cccc([C]=O)c1 + [NH]CC(N)=O | 401 |
| bromo | NC(=O)CNC(=O)c1cccc(Br)c1 | [NH]CC(N)=O + O=[C]c1cccc(Br)c1 | 402 |
| dimethylamino | CN(C)c1cccc(C(=O)NCC(N)=O)c1 | CN(C)c1cccc([C]=O)c1 + [NH]CC(N)=O | 402 |
| ethynyl | C#Cc1cccc(C(=O)NCC(N)=O)c1 | C#Cc1cccc([C]=O)c1 + [NH]CC(N)=O | 402 |
| hydroxy | NC(=O)CNC(=O)c1cccc(O)c1 | [NH]CC(N)=O + O=[C]c1cccc(O)c1 | 402 |
| trifluoromethyl | NC(=O)CNC(=O)c1cccc(C(F)(F)F)c1 | [NH]CC(N)=O + O=[C]c1cccc(C(F)(F)F)c1 | 403 |
| carbamoyl | NC(=O)CNC(=O)c1cccc(C(N)=O)c1 | [NH]CC(N)=O + NC(=O)c1cccc([C]=O)c1 | 403 |
| methoxycarbonyl | COC(=O)c1cccc(C(=O)NCC(N)=O)c1 | COC(=O)c1cccc([C]=O)c1 + [NH]CC(N)=O | 403 |
| formyl | NC(=O)CNC(=O)c1cccc(C=O)c1 | [NH]CC(N)=O + O=[C]c1cccc(C=O)c1 | 403 |
| acetamido | CC(=O)Nc1cccc(C(=O)NCC(N)=O)c1 | CC(=O)Nc1cccc([C]=O)c1 + [NH]CC(N)=O | 404 |
| methylsulfonyl | CS(=O)(=O)c1cccc(C(=O)NCC(N)=O)c1 | CS(=O)(=O)c1cccc([C]=O)c1 + [NH]CC(N)=O | 405 |

| substituent | molecule | product | bond dissociation enthalpy (kJ/mol) |
| --- | --- | --- | --- |
| carboxy | CN(C)CCCCCC(=O)O | CN(C)CCC[CH]CC(=O)O + [H] | 404 |
| methylsulfonyl | CN(C)CCCCCS(C)(=O)=O | CN(C)CCC[CH]CS(C)(=O)=O + [H] | 405 |
| carbamoyl | CN(C)CCCCCC(N)=O | CN(C)CCC[CH]CC(N)=O + [H] | 405 |
| acetamido | CC(=O)NCCCCCN(C)C | CC(=O)NC[CH]CCCN(C)C + [H] | 407 |
| chloro | CN(C)CCCCCCl | CN(C)CCC[CH]CCl + [H] | 408 |
| mercapto | CN(C)CCCCCS | CN(C)CCC[CH]CS + [H] | 409 |
| formyl | CN(C)CCCCCC=O | CN(C)CCC[CH]CC=O + [H] | 411 |
| aminomethyl | CN(C)CCCCCCN | CN(C)CCC[CH]CCN + [H] | 412 |
| methoxycarbonyl | COC(=O)CCCCCN(C)C | COC(=O)C[CH]CCCN(C)C + [H] | 413 |
| H | CCCCCN(C)C | C[CH]CCCN(C)C + [H] | 413 |
| acetoxy | CC(=O)OCCCCCN(C)C | CC(=O)OC[CH]CCCN(C)C + [H] | 416 |
| methoxy | COCCCCCN(C)C | COC[CH]CCCN(C)C + [H] | 418 |